Calculated reaction enthalpies from bond strengths (isolated molecules, 298.15 K, bond dissociation enthalpies in kJ/mol, ±2 kJ/mol)

OCCCC=Cc1cccs1 + F → OCCF + CC=Cc1cccs1; broken C-C in OCCCC=Cc1cccs1 291.2, F-H in F 570.3; formed C-F in OCCF 475.9, C-H in CC=Cc1cccs1 340.7; ΔH 861.5 - 816.6 = 44.9 kJ/mol

NC(F)(F)c1c[nH]nn1 + N → NN + FC(F)c1c[nH]nn1; broken N-C in NC(F)(F)c1c[nH]nn1 407.2, N-H in N 448.6; formed N-N in NN 273.5, C-H in FC(F)c1c[nH]nn1 411.0; ΔH 855.8 - 684.5 = 171.3 kJ/mol

CC(CCC(=O)O)C(F)(F)F + C → CCCC(=O)O + CCC(F)(F)F; broken C-C in CC(CCC(=O)O)C(F)(F)F 375.8, C-H in C 438.0; formed C-C in CCCC(=O)O 375.6, C-H in CCC(F)(F)F 426.1; ΔH 813.8 - 801.7 = 12.1 kJ/mol